Enthalpies of homolysis (calculated, gas phase, 298.15 K, some bonds left out, from a machine-learned potential, ±0.5 kcal/mol)

c1ccc(OCC23CCCCC2CSCC3)cc1

{"bond": "C-O", "radicals_formed": "phenyl radical, [c]1ccccc1 + [O]CC12CCCCC1CSCC2", "enthalpy_of_homolysis_kcal_per_mol": 101.9}
{"bond": "C-O", "radicals_formed": "phenoxy radical, [O]c1ccccc1 + [CH2]C12CCCCC1CSCC2", "enthalpy_of_homolysis_kcal_per_mol": 66.0}
{"bond": "C-C", "radicals_formed": "[CH2]Oc1ccccc1 + C1CCC2CSCC[C]2C1", "enthalpy_of_homolysis_kcal_per_mol": 83.7}
{"bond": "C-H", "radicals_formed": "[c]1ccc(OCC23CCCCC2CSCC3)cc1 + hydrogen atom, [H]", "enthalpy_of_homolysis_kcal_per_mol": 113.7}
{"bond": "C-H", "radicals_formed": "[c]1cccc(OCC23CCCCC2CSCC3)c1 + hydrogen atom, [H]", "enthalpy_of_homolysis_kcal_per_mol": 112.4}
{"bond": "C-H", "radicals_formed": "[c]1ccccc1OCC12CCCCC1CSCC2 + hydrogen atom, [H]", "enthalpy_of_homolysis_kcal_per_mol": 112.4}
{"bond": "C-H", "radicals_formed": "[CH](Oc1ccccc1)C12CCCCC1CSCC2 + hydrogen atom, [H]", "enthalpy_of_homolysis_kcal_per_mol": 94.5}
{"bond": "C-H", "radicals_formed": "[CH]1CCCC2CSCCC12COc1ccccc1 + hydrogen atom, [H]", "enthalpy_of_homolysis_kcal_per_mol": 99.4}
{"bond": "C-H", "radicals_formed": "[CH]1CCC2CSCCC2(COc2ccccc2)C1 + hydrogen atom, [H]", "enthalpy_of_homolysis_kcal_per_mol": 98.2}
{"bond": "C-H", "radicals_formed": "[CH]1CCC2(COc3ccccc3)CCSCC2C1 + hydrogen atom, [H]", "enthalpy_of_homolysis_kcal_per_mol": 98.6}
{"bond": "C-H", "radicals_formed": "[CH]1CCCC2(COc3ccccc3)CCSCC12 + hydrogen atom, [H]", "enthalpy_of_homolysis_kcal_per_mol": 98.1}
{"bond": "C-H", "radicals_formed": "c1ccc(OCC23CCCC[C]2CSCC3)cc1 + hydrogen atom, [H]", "enthalpy_of_homolysis_kcal_per_mol": 96.2}
{"bond": "C-H", "radicals_formed": "[CH]1SCCC2(COc3ccccc3)CCCCC12 + hydrogen atom, [H]", "enthalpy_of_homolysis_kcal_per_mol": 91.7}
{"bond": "C-H", "radicals_formed": "[CH]1CC2(COc3ccccc3)CCCCC2CS1 + hydrogen atom, [H]", "enthalpy_of_homolysis_kcal_per_mol": 91.9}
{"bond": "C-H", "radicals_formed": "[CH]1CSCC2CCCCC12COc1ccccc1 + hydrogen atom, [H]", "enthalpy_of_homolysis_kcal_per_mol": 98.2}

O=C(O)c1coc([N+](=O)[O-])n1

{"bond": "C-O", "radicals_formed": "O=[C]c1coc([N+](=O)[O-])n1 + hydroxyl radical, [OH]", "enthalpy_of_homolysis_kcal_per_mol": 110.3}
{"bond": "C-C", "radicals_formed": "O=[C]O + O=[N+]([O-])c1n[c]co1", "enthalpy_of_homolysis_kcal_per_mol": 110.2}
{"bond": "O-H", "radicals_formed": "[O]C(=O)c1coc([N+](=O)[O-])n1 + hydrogen atom, [H]", "enthalpy_of_homolysis_kcal_per_mol": 112.0}
{"bond": "C-H", "radicals_formed": "O=C(O)c1[c]oc([N+](=O)[O-])n1 + hydrogen atom, [H]", "enthalpy_of_homolysis_kcal_per_mol": 123.5}
{"bond": "C-N", "radicals_formed": "O=C(O)c1co[c]n1 + O=[N+][O-]", "enthalpy_of_homolysis_kcal_per_mol": 67.2}

OCCNc1cccc(C(F)(F)F)c1

{"bond": "C-O", "radicals_formed": "hydroxyl radical, [OH] + [CH2]CNc1cccc(C(F)(F)F)c1", "enthalpy_of_homolysis_kcal_per_mol": 95.6}
{"bond": "C-C", "radicals_formed": "[CH2]O + [CH2]Nc1cccc(C(F)(F)F)c1", "enthalpy_of_homolysis_kcal_per_mol": 79.4}
{"bond": "C-N", "radicals_formed": "[CH2]CO + [NH]c1cccc(C(F)(F)F)c1", "enthalpy_of_homolysis_kcal_per_mol": 76.2}
{"bond": "C-N", "radicals_formed": "[NH]CCO + FC(F)(F)c1c[c]ccc1", "enthalpy_of_homolysis_kcal_per_mol": 101.1}
{"bond": "C-C", "radicals_formed": "OCCNc1c[c]ccc1 + F[C](F)F", "enthalpy_of_homolysis_kcal_per_mol": 111.0}
{"bond": "C-F", "radicals_formed": "OCCNc1cccc([C](F)F)c1 + fluorine atom, [F]", "enthalpy_of_homolysis_kcal_per_mol": 119.6}
{"bond": "O-H", "radicals_formed": "[O]CCNc1cccc(C(F)(F)F)c1 + hydrogen atom, [H]", "enthalpy_of_homolysis_kcal_per_mol": 105.8}
{"bond": "C-H", "radicals_formed": "O[CH]CNc1cccc(C(F)(F)F)c1 + hydrogen atom, [H]", "enthalpy_of_homolysis_kcal_per_mol": 94.5}
{"bond": "C-H", "radicals_formed": "OC[CH]Nc1cccc(C(F)(F)F)c1 + hydrogen atom, [H]", "enthalpy_of_homolysis_kcal_per_mol": 90.5}
{"bond": "N-H", "radicals_formed": "OCC[N]c1cccc(C(F)(F)F)c1 + hydrogen atom, [H]", "enthalpy_of_homolysis_kcal_per_mol": 88.7}
{"bond": "C-H", "radicals_formed": "OCCNc1[c]ccc(C(F)(F)F)c1 + hydrogen atom, [H]", "enthalpy_of_homolysis_kcal_per_mol": 113.2}
{"bond": "C-H", "radicals_formed": "OCCNc1c[c]cc(C(F)(F)F)c1 + hydrogen atom, [H]", "enthalpy_of_homolysis_kcal_per_mol": 112.9}
{"bond": "C-H", "radicals_formed": "OCCNc1cc[c]c(C(F)(F)F)c1 + hydrogen atom, [H]", "enthalpy_of_homolysis_kcal_per_mol": 115.1}
{"bond": "C-H", "radicals_formed": "OCCNc1[c]c(C(F)(F)F)ccc1 + hydrogen atom, [H]", "enthalpy_of_homolysis_kcal_per_mol": 113.8}

O=[N+]([O-])c1nc(S)c[nH]1

{"bond": "C-S", "radicals_formed": "O=[N+]([O-])c1n[c]c[nH]1 + sulfanyl radical, [SH]", "enthalpy_of_homolysis_kcal_per_mol": 92.4}
{"bond": "S-H", "radicals_formed": "O=[N+]([O-])c1nc([S])c[nH]1 + hydrogen atom, [H]", "enthalpy_of_homolysis_kcal_per_mol": 79.9}
{"bond": "C-H", "radicals_formed": "O=[N+]([O-])c1nc(S)[c][nH]1 + hydrogen atom, [H]", "enthalpy_of_homolysis_kcal_per_mol": 121.7}
{"bond": "N-H", "radicals_formed": "O=[N+]([O-])C1=NC(S)=C[N]1 + hydrogen atom, [H]", "enthalpy_of_homolysis_kcal_per_mol": 91.7}
{"bond": "C-N", "radicals_formed": "O=[N+][O-] + Sc1c[nH][c]n1", "enthalpy_of_homolysis_kcal_per_mol": 72.8}

CC(=O)c1cccc(C(F)(F)F)n1

{"bond": "C-C", "radicals_formed": "methyl radical, [CH3] + O=[C]c1cccc(C(F)(F)F)n1", "enthalpy_of_homolysis_kcal_per_mol": 89.7}
{"bond": "C-C", "radicals_formed": "acetyl radical, C[C]=O + FC(F)(F)c1ccc[c]n1", "enthalpy_of_homolysis_kcal_per_mol": 94.5}
{"bond": "C-C", "radicals_formed": "CC(=O)c1ccc[c]n1 + F[C](F)F", "enthalpy_of_homolysis_kcal_per_mol": 104.3}
{"bond": "C-F", "radicals_formed": "CC(=O)c1cccc([C](F)F)n1 + fluorine atom, [F]", "enthalpy_of_homolysis_kcal_per_mol": 119.0}
{"bond": "C-H", "radicals_formed": "[CH2]C(=O)c1cccc(C(F)(F)F)n1 + hydrogen atom, [H]", "enthalpy_of_homolysis_kcal_per_mol": 95.6}
{"bond": "C-H", "radicals_formed": "CC(=O)c1[c]ccc(C(F)(F)F)n1 + hydrogen atom, [H]", "enthalpy_of_homolysis_kcal_per_mol": 115.7}
{"bond": "C-H", "radicals_formed": "CC(=O)c1c[c]cc(C(F)(F)F)n1 + hydrogen atom, [H]", "enthalpy_of_homolysis_kcal_per_mol": 112.8}
{"bond": "C-H", "radicals_formed": "CC(=O)c1cc[c]c(C(F)(F)F)n1 + hydrogen atom, [H]", "enthalpy_of_homolysis_kcal_per_mol": 114.8}

CC(=O)NC(Br)CN(C)C

{"bond": "C-C", "radicals_formed": "methyl radical, [CH3] + CN(C)CC(Br)N[C]=O", "enthalpy_of_homolysis_kcal_per_mol": 89.7}
{"bond": "C-N", "radicals_formed": "acetyl radical, C[C]=O + CN(C)CC([NH])Br", "enthalpy_of_homolysis_kcal_per_mol": 96.2}
{"bond": "C-N", "radicals_formed": "CC([NH])=O + CN(C)C[CH]Br", "enthalpy_of_homolysis_kcal_per_mol": 96.6}
{"bond": "C-Br", "radicals_formed": "CC(=O)N[CH]CN(C)C + bromine atom, [Br]", "enthalpy_of_homolysis_kcal_per_mol": 63.0}
{"bond": "C-C", "radicals_formed": "CC(=O)N[CH]Br + [CH2]N(C)C", "enthalpy_of_homolysis_kcal_per_mol": 79.2}
{"bond": "C-N", "radicals_formed": "C[N]CC(Br)NC(C)=O + methyl radical, [CH3]", "enthalpy_of_homolysis_kcal_per_mol": 76.9}
{"bond": "C-H", "radicals_formed": "[CH2]C(=O)NC(Br)CN(C)C + hydrogen atom, [H]", "enthalpy_of_homolysis_kcal_per_mol": 98.4}
{"bond": "N-H", "radicals_formed": "CC(=O)[N]C(Br)CN(C)C + hydrogen atom, [H]", "enthalpy_of_homolysis_kcal_per_mol": 107.9}
{"bond": "C-H", "radicals_formed": "CC(=O)N[C](Br)CN(C)C + hydrogen atom, [H]", "enthalpy_of_homolysis_kcal_per_mol": 95.4}
{"bond": "C-H", "radicals_formed": "[CH2]N(C)CC(Br)NC(C)=O + hydrogen atom, [H]", "enthalpy_of_homolysis_kcal_per_mol": 93.2}

CCc1cnc(C=O)nc1

{"bond": "C-C", "radicals_formed": "methyl radical, [CH3] + [CH2]c1cnc(C=O)nc1", "enthalpy_of_homolysis_kcal_per_mol": 77.6}
{"bond": "C-C", "radicals_formed": "ethyl radical, [CH2]C + O=Cc1nc[c]cn1", "enthalpy_of_homolysis_kcal_per_mol": 105.1}
{"bond": "C-C", "radicals_formed": "CCc1cn[c]nc1 + formyl radical, [CH]=O", "enthalpy_of_homolysis_kcal_per_mol": 91.9}
{"bond": "C-H", "radicals_formed": "[CH2]Cc1cnc(C=O)nc1 + hydrogen atom, [H]", "enthalpy_of_homolysis_kcal_per_mol": 102.0}
{"bond": "C-H", "radicals_formed": "C[CH]c1cnc(C=O)nc1 + hydrogen atom, [H]", "enthalpy_of_homolysis_kcal_per_mol": 86.9}
{"bond": "C-H", "radicals_formed": "CCc1[c]nc(C=O)nc1 + hydrogen atom, [H]", "enthalpy_of_homolysis_kcal_per_mol": 106.2}
{"bond": "C-H", "radicals_formed": "CCc1cnc([C]=O)nc1 + hydrogen atom, [H]", "enthalpy_of_homolysis_kcal_per_mol": 91.7}